**Isomers (calculated, gas phase, 298.15 K, machine-learned potential, ±0.6 kcal/mol)**

**C9H11BrO3**

isomer	ΔH relative to the lowest isomer listed (kcal/mol)
O=C(O)C[C@@H](Br)CCc1ccco1	0.0
COc1ccc(CC(O)(O)Br)cc1	4.7
O[C@H](CBr)[C@@H](O)Oc1ccccc1	7.1
C[C@@H](CBr)OC(=O)Cc1ccco1	9.2

**C9H10N2O3S**

isomer	ΔH relative to the lowest isomer listed (kcal/mol)
CC(=O)c1cc(C(=O)NCO)cnc1S	0.0
CS(=O)(=O)c1nc2ccc(CO)cc2[nH]1	14.9
COc1ccc2nc(S(C)(=O)=O)[nH]c2c1	21.2
O=Cc1cc(SC(=O)CCCO)ncn1	22.8
CS(=O)(=O)C(=O)c1cnc2c(n1)CCC2	28.0
CCOc1cc(C#N)cnc1S(C)(=O)=O	37.7
C#C[C@@](C)(CC(=O)OC)Oc1nncs1	71.4